## Calculated effects of one substituent (isolated molecules, 298.15 K, ±0.5 kcal/mol)

### Bond dissociation enthalpy

substituent: molecule | product | bond dissociation enthalpy (kcal/mol)
- nitro: CC(C)CNS(=O)(=O)c1cccc([N+](=O)[O-])c1 | CC(C)[CH]NS(=O)(=O)c1cccc([N+](=O)[O-])c1 + [H] | 95.2
- methoxy: COc1cccc(S(=O)(=O)NCC(C)C)c1 | COc1cccc(S(=O)(=O)N[CH]C(C)C)c1 + [H] | 95.0
- acetyl: CC(=O)c1cccc(S(=O)(=O)NCC(C)C)c1 | CC(=O)c1cccc(S(=O)(=O)N[CH]C(C)C)c1 + [H] | 95.0
- vinyl: C=Cc1cccc(S(=O)(=O)NCC(C)C)c1 | C=Cc1cccc(S(=O)(=O)N[CH]C(C)C)c1 + [H] | 95.0
- formyl: CC(C)CNS(=O)(=O)c1cccc(C=O)c1 | CC(C)[CH]NS(=O)(=O)c1cccc(C=O)c1 + [H] | 95.1
- bromo: CC(C)CNS(=O)(=O)c1cccc(Br)c1 | CC(C)[CH]NS(=O)(=O)c1cccc(Br)c1 + [H] | 95.1
- dimethylamino: CC(C)CNS(=O)(=O)c1cccc(N(C)C)c1 | CC(C)[CH]NS(=O)(=O)c1cccc(N(C)C)c1 + [H] | 95.1
- acetamido: CC(=O)Nc1cccc(S(=O)(=O)NCC(C)C)c1 | CC(=O)Nc1cccc(S(=O)(=O)N[CH]C(C)C)c1 + [H] | 94.8
- methylthio: CSc1cccc(S(=O)(=O)NCC(C)C)c1 | CSc1cccc(S(=O)(=O)N[CH]C(C)C)c1 + [H] | 95.0
- fluoro: CC(C)CNS(=O)(=O)c1cccc(F)c1 | CC(C)[CH]NS(=O)(=O)c1cccc(F)c1 + [H] | 94.4
- tert-butyl: CC(C)CNS(=O)(=O)c1cccc(C(C)(C)C)c1 | CC(C)[CH]NS(=O)(=O)c1cccc(C(C)(C)C)c1 + [H] | 94.5
- methoxycarbonyl: COC(=O)c1cccc(S(=O)(=O)NCC(C)C)c1 | COC(=O)c1cccc(S(=O)(=O)N[CH]C(C)C)c1 + [H] | 95.1
- aminomethyl: CC(C)CNS(=O)(=O)c1cccc(CN)c1 | CC(C)[CH]NS(=O)(=O)c1cccc(CN)c1 + [H] | 95.7
- chloro: CC(C)CNS(=O)(=O)c1cccc(Cl)c1 | CC(C)[CH]NS(=O)(=O)c1cccc(Cl)c1 + [H] | 95.0
- acetoxy: CC(=O)Oc1cccc(S(=O)(=O)NCC(C)C)c1 | CC(=O)Oc1cccc(S(=O)(=O)N[CH]C(C)C)c1 + [H] | 95.2
- methylsulfonyl: CC(C)CNS(=O)(=O)c1cccc(S(C)(=O)=O)c1 | CC(C)[CH]NS(=O)(=O)c1cccc(S(C)(=O)=O)c1 + [H] | 95.2
- hydroxymethyl: CC(C)CNS(=O)(=O)c1cccc(CO)c1 | CC(C)[CH]NS(=O)(=O)c1cccc(CO)c1 + [H] | 94.0
- mercapto: CC(C)CNS(=O)(=O)c1cccc(S)c1 | CC(C)[CH]NS(=O)(=O)c1cccc(S)c1 + [H] | 95.1
- cyclopropyl: CC(C)CNS(=O)(=O)c1cccc(C2CC2)c1 | CC(C)[CH]NS(=O)(=O)c1cccc(C2CC2)c1 + [H] | 95.1
- methyl: Cc1cccc(S(=O)(=O)NCC(C)C)c1 | Cc1cccc(S(=O)(=O)N[CH]C(C)C)c1 + [H] | 95.1

substituent: molecule | product | bond dissociation enthalpy (kcal/mol)
- amino: NCOCC1CO1 | [CH2]N + [O]CC1CO1 | 85.3
- cyanomethyl: N#CCCOCC1CO1 | [CH2]CC#N + [O]CC1CO1 | 87.4
- bromo: BrCOCC1CO1 | [CH2]Br + [O]CC1CO1 | 87.8
- 4-cyanophenyl: N#Cc1ccc(COCC2CO2)cc1 | [CH2]c1ccc(C#N)cc1 + [O]CC1CO1 | 73.8
- acetamido: CC(=O)NCOCC1CO1 | [CH2]NC(C)=O + [O]CC1CO1 | 84.6
- dimethylamino: CN(C)COCC1CO1 | [CH2]N(C)C + [O]CC1CO1 | 82.1
- cyano: N#CCOCC1CO1 | [CH2]C#N + [O]CC1CO1 | 76.3
- H: COCC1CO1 | [CH3] + [O]CC1CO1 | 84.3

### Hydrogenation of the C#C bond to C=C with [H][H]

substituent: molecule | product | reaction enthalpy (kcal/mol)
- methylthio: CSC#CCCCl | CSC=CCCCl | -41.3
- vinyl: C=CC#CCCCl | C=CC=CCCCl | -41.4
- 4-chlorophenyl: ClCCC#Cc1ccc(Cl)cc1 | ClCCC=Cc1ccc(Cl)cc1 | -39.7
- cyanomethyl: N#CCC#CCCCl | N#CCC=CCCCl | -43.0
- H: C#CCCCl | C=CCCCl | -40.3
- oxiranyl: ClCCC#CC1CO1 | ClCCC=CC1CO1 | -41.9